## Conformers, computed (isolated molecules, atoms numbered as in the SMILES, hydrogens last, from a machine-learned potential, ±0.4 kJ/mol)

### C#CC/C=C\[C@@H](O)CN

{"conformer": "1", "shape": "C2-C3-C4-C5 104°; C4-C5-C6-O7 154°; C5-C6-O7-H16 159°; C5-C6-C8-N9 -172°; C6-C8-N9-H19 -81°; hydrogen bond O7-H···N9 2.16 Å", "delta_e_kj_per_mol": 0.0}
{"conformer": "2", "shape": "C2-C3-C4-C5 -131°; C4-C5-C6-O7 149°; C5-C6-O7-H16 159°; C5-C6-C8-N9 -171°; C6-C8-N9-H19 -80°; hydrogen bond O7-H···N9 2.15 Å", "delta_e_kj_per_mol": 1.9}
{"conformer": "3", "shape": "C2-C3-C4-C5 108°; C4-C5-C6-O7 161°; C5-C6-O7-H16 84°; C5-C6-C8-N9 -66°; C6-C8-N9-H19 -162°; hydrogen bond O7-H···N9 2.19 Å", "delta_e_kj_per_mol": 2.7}
{"conformer": "4", "shape": "C2-C3-C4-C5 135°; C4-C5-C6-O7 3°; C5-C6-O7-H16 161°; C5-C6-C8-N9 -177°; C6-C8-N9-H19 -80°; hydrogen bond O7-H···N9 2.13 Å", "delta_e_kj_per_mol": 4.6}
{"conformer": "5", "shape": "C2-C3-C4-C5 -123°; C4-C5-C6-O7 124°; C5-C6-O7-H16 -55°; C5-C6-C8-N9 -177°; C6-C8-N9-H19 53°", "delta_e_kj_per_mol": 7.0}

### CN(c1nccnn1)[C@@]1(C#CCN)CS1

{"conformer": "1", "shape": "C1-N2-C3-N4 19°; C1-N2-C9-C10 74°; C11-C12-N13-H23 -56°", "delta_e_kj_per_mol": 0.0}
{"conformer": "2", "shape": "C1-N2-C3-N4 19°; C1-N2-C9-C10 73°; C11-C12-N13-H23 -59°", "delta_e_kj_per_mol": 0.4}
{"conformer": "3", "shape": "C1-N2-C3-N4 -165°; C1-N2-C9-C10 74°; C11-C12-N13-H23 -58°", "delta_e_kj_per_mol": 1.1}
{"conformer": "4", "shape": "C1-N2-C3-N4 -165°; C1-N2-C9-C10 74°; C11-C12-N13-H23 -57°", "delta_e_kj_per_mol": 1.6}
{"conformer": "5", "shape": "C1-N2-C3-N4 -165°; C1-N2-C9-C10 74°; C11-C12-N13-H23 -59°", "delta_e_kj_per_mol": 1.6}

### CC(=O)N(C=O)[C@@H]1CC[C@@H](C)[C@H](/C=N/O)N1C(=O)O

{"conformer": "1", "shape": "C1-C2-N4-C5 -171°; C2-N4-C5-O6 180°; C2-N4-C7-C8 -114°; C10-C12-C13-N14 103°; C13-N14-O15-H35 -178°", "delta_e_kj_per_mol": 0.0}
{"conformer": "2", "shape": "C1-C2-N4-C5 16°; C2-N4-C5-O6 176°; C2-N4-C7-C8 -109°; C10-C12-C13-N14 103°; C13-N14-O15-H35 -178°", "delta_e_kj_per_mol": 3.2}
{"conformer": "3", "shape": "C1-C2-N4-C5 -8°; C2-N4-C5-O6 -171°; C2-N4-C7-C8 71°; C10-C12-C13-N14 101°; C13-N14-O15-H35 -176°", "delta_e_kj_per_mol": 7.8}
{"conformer": "4", "shape": "C1-C2-N4-C5 1°; C2-N4-C5-O6 -2°; C2-N4-C7-C8 67°; C10-C12-C13-N14 102°; C13-N14-O15-H35 -177°", "delta_e_kj_per_mol": 9.6}